Vibrations, calculated (isolated molecules, harmonic):

**CO[C@H]1CC[C@H]2CO[C@H](C=O)[C@@H](/C(=N\O)[N+](=O)[O-])[C@H]2CCO1, C13H20N2O7**

Harmonic vibrations (cm^-1): 32, 46, 58, 76, 79, 99, 106, 119, 130, 154, 161, 185, 189, 214, 228, 264, 270, 282, 293, 302, 319, 343, 358, 405, 415, 432, 445, 459, 468, 508, 534, 550, 564, 578, 657, 666, 710, 744, 770, 787, 826, 847, 884, 897, 903, 912, 963, 1002, 1017, 1021, 1033, 1050, 1051, 1060, 1076, 1095, 1118, 1126, 1144, 1149, 1167, 1175, 1186, 1190, 1219, 1223, 1240, 1251, 1262, 1277, 1295, 1307, 1313, 1325, 1342, 1358, 1361, 1369, 1378, 1382, 1385, 1390, 1401, 1404, 1409, 1416, 1424, 1427, 1432, 1478, 1480, 1493, 1496, 1497, 1507, 1511, 1522, 1610, 1701, 1784, 2933, 2978, 2993, 3003, 3012, 3014, 3024, 3041, 3049, 3051, 3057, 3067, 3079, 3092, 3099, 3102, 3108, 3111, 3152, 3825
Zero-point energy: 216.4 kcal/mol
Entropy at 298.15 K (vibrations below 60 cm^-1 counted as 60): 623.0 J/(mol K)
Rotational constants (GHz): 0.525, 0.172, 0.155

**CO[C@H]1CC[C@H]2CO[C@@H](C=O)[C@H](/C(=N\O)[N+](=O)[O-])[C@@H]2CCO1, C13H20N2O7**

Harmonic vibrations (cm^-1): 35, 47, 51, 72, 81, 89, 104, 122, 138, 156, 163, 193, 199, 212, 227, 230, 245, 270, 292, 306, 335, 356, 376, 389, 414, 426, 441, 463, 498, 518, 530, 543, 564, 578, 654, 657, 718, 749, 772, 786, 822, 842, 867, 886, 895, 939, 963, 982, 1000, 1012, 1024, 1032, 1047, 1068, 1085, 1098, 1116, 1133, 1146, 1155, 1170, 1175, 1184, 1187, 1208, 1228, 1240, 1257, 1262, 1271, 1300, 1316, 1321, 1322, 1341, 1350, 1357, 1364, 1379, 1387, 1398, 1399, 1401, 1406, 1416, 1417, 1423, 1432, 1436, 1470, 1478, 1487, 1495, 1498, 1520, 1528, 1530, 1611, 1703, 1781, 2978, 2994, 3008, 3013, 3016, 3031, 3042, 3047, 3050, 3051, 3062, 3066, 3074, 3081, 3090, 3095, 3100, 3108, 3151, 3826
Zero-point energy: 216.5 kcal/mol
Entropy at 298.15 K (vibrations below 60 cm^-1 counted as 60): 623.9 J/(mol K)
Rotational constants (GHz): 0.503, 0.178, 0.160

**CO[C@H]1CC[C@H]2CS[C@H](OC(F)(F)F)C[C@H]2C1, C11H17F3O2S**

Harmonic vibrations (cm^-1): 18, 41, 54, 62, 79, 143, 153, 176, 206, 225, 236, 258, 279, 318, 332, 373, 404, 421, 438, 469, 476, 480, 519, 596, 608, 629, 662, 688, 734, 770, 793, 842, 880, 898, 917, 924, 943, 983, 985, 1020, 1034, 1079, 1087, 1103, 1119, 1123, 1144, 1160, 1165, 1184, 1194, 1206, 1216, 1226, 1259, 1262, 1267, 1288, 1294, 1307, 1324, 1328, 1344, 1352, 1372, 1381, 1395, 1399, 1404, 1419, 1427, 1473, 1480, 1485, 1492, 1496, 1503, 1512, 1520, 2948, 3001, 3010, 3022, 3035, 3038, 3039, 3040, 3056, 3062, 3073, 3077, 3088, 3092, 3096, 3107, 3138
Zero-point energy: 175.5 kcal/mol
Entropy at 298.15 K (vibrations below 60 cm^-1 counted as 60): 539.5 J/(mol K)
Rotational constants (GHz): 0.781, 0.214, 0.186

**CO[C@H]1CC[C@H]2CS[C@H](OC(F)(F)F)C[C@@H]2C1, C11H17F3O2S**

Harmonic vibrations (cm^-1): 11, 41, 49, 59, 81, 122, 150, 185, 208, 222, 252, 265, 295, 312, 335, 350, 384, 421, 437, 461, 477, 501, 539, 548, 629, 646, 668, 704, 738, 768, 788, 845, 862, 882, 889, 934, 961, 969, 995, 1044, 1068, 1081, 1088, 1106, 1111, 1130, 1135, 1151, 1172, 1180, 1187, 1194, 1197, 1223, 1257, 1266, 1272, 1284, 1297, 1310, 1326, 1333, 1351, 1362, 1373, 1384, 1389, 1391, 1406, 1412, 1418, 1469, 1475, 1479, 1488, 1490, 1495, 1508, 1520, 2984, 2998, 2999, 3013, 3027, 3027, 3030, 3033, 3038, 3059, 3063, 3075, 3082, 3087, 3088, 3096, 3137
Zero-point energy: 175.3 kcal/mol
Entropy at 298.15 K (vibrations below 60 cm^-1 counted as 60): 540.2 J/(mol K)
Rotational constants (GHz): 0.866, 0.199, 0.178

**CO[C@H]1CC[C@H]2N[C@]2(C(=O)O)[C@@H](C#N)C1, C10H14N2O3**

Harmonic vibrations (cm^-1): 60, 76, 86, 109, 115, 140, 183, 209, 230, 278, 284, 322, 347, 353, 408, 430, 435, 460, 482, 504, 529, 593, 609, 644, 732, 759, 811, 848, 891, 916, 930, 953, 985, 1019, 1029, 1052, 1071, 1097, 1122, 1142, 1159, 1164, 1184, 1193, 1210, 1234, 1262, 1275, 1298, 1313, 1322, 1341, 1343, 1363, 1383, 1394, 1424, 1436, 1481, 1482, 1490, 1499, 1505, 1514, 1517, 1789, 2293, 2982, 3004, 3049, 3062, 3066, 3068, 3074, 3107, 3125, 3128, 3142, 3145, 3473, 3766
Zero-point energy: 150.5 kcal/mol
Entropy at 298.15 K (vibrations below 60 cm^-1 counted as 60): 491.4 J/(mol K)
Rotational constants (GHz): 0.798, 0.541, 0.414

**CO[C@H]1CC[C@@H]2N[C@]2(C(=O)O)[C@H](C#N)C1, C10H14N2O3**

Harmonic vibrations (cm^-1): 44, 78, 90, 102, 128, 150, 188, 191, 218, 244, 278, 281, 337, 368, 392, 400, 478, 491, 510, 557, 586, 612, 642, 680, 720, 745, 799, 845, 886, 904, 922, 965, 994, 1001, 1020, 1063, 1087, 1115, 1126, 1145, 1164, 1184, 1190, 1212, 1219, 1234, 1254, 1273, 1283, 1316, 1338, 1375, 1384, 1395, 1403, 1410, 1415, 1425, 1473, 1477, 1483, 1486, 1496, 1507, 1520, 1804, 2289, 2977, 3003, 3037, 3051, 3064, 3066, 3078, 3088, 3098, 3122, 3129, 3140, 3494, 3772
Zero-point energy: 150.8 kcal/mol
Entropy at 298.15 K (vibrations below 60 cm^-1 counted as 60): 490.9 J/(mol K)
Rotational constants (GHz): 0.948, 0.475, 0.396